**Reaction thermochemistry (calculated, isolated molecules, 298.15 K, ±2 to 4 kJ/mol)**

{"reaction": "O=[N+]([O-])C1CCN1 + chlorine (ClCl) = O=[N+]([O-])C1NCC1Cl + hydrogen chloride (Cl)", "heat_of_reaction_kj_per_mol": -111, "gibbs_energy_of_reaction_kj_per_mol": -110}
{"reaction": "O=[N+]([O-])C1CCN1 + 3 hydrogen ([H][H]) = NC1CCN1 + 2 water (O)", "heat_of_reaction_kj_per_mol": -442, "gibbs_energy_of_reaction_kj_per_mol": -427}
{"reaction": "O=[N+]([O-])C1CCN1 + chlorine (ClCl) = O=[N+]([O-])C1CC(Cl)N1 + hydrogen chloride (Cl)", "heat_of_reaction_kj_per_mol": -134, "gibbs_energy_of_reaction_kj_per_mol": -132}
{"reaction": "CCC#CC1(Cl)CCCCCC1 + hydrogen ([H][H]) = CCC=CC1(Cl)CCCCCC1", "heat_of_reaction_kj_per_mol": -170, "gibbs_energy_of_reaction_kj_per_mol": -130}
{"reaction": "CCC#CC1(Cl)CCCCCC1 + methane (C) = ethylacetylene (C#CCC) + CC1(Cl)CCCCCC1", "heat_of_reaction_kj_per_mol": 10, "gibbs_energy_of_reaction_kj_per_mol": 5}
{"reaction": "CCC#CC1(Cl)CCCCCC1 + chlorine (ClCl) = CCC#CC1(Cl)CCCC(Cl)CC1 + hydrogen chloride (Cl)", "heat_of_reaction_kj_per_mol": -134, "gibbs_energy_of_reaction_kj_per_mol": -131}
{"reaction": "CCC#CC1(Cl)CCCCCC1 + water (O) = CCC#CC1(O)CCCCCC1 + hydrogen chloride (Cl)", "heat_of_reaction_kj_per_mol": 17, "gibbs_energy_of_reaction_kj_per_mol": 18}
{"reaction": "CCC#CC1(Cl)CCCCCC1 + chlorine (ClCl) = CCC#CC1(Cl)CCCCCC1Cl + hydrogen chloride (Cl)", "heat_of_reaction_kj_per_mol": -119, "gibbs_energy_of_reaction_kj_per_mol": -115}
{"reaction": "CCC#CC1(Cl)CCCCCC1 = CCC#CC1=CCCCCC1 + hydrogen chloride (Cl)", "heat_of_reaction_kj_per_mol": 39, "gibbs_energy_of_reaction_kj_per_mol": -8}
{"reaction": "C=Cc1cc(C(C)(C)C)no1 + chlorine (ClCl) = C=Cc1onc(C(C)(C)C)c1Cl + hydrogen chloride (Cl)", "heat_of_reaction_kj_per_mol": -110, "gibbs_energy_of_reaction_kj_per_mol": -108}
{"reaction": "C=Cc1cc(C(C)(C)C)no1 + methane (C) = ethylene (C=C) + Cc1cc(C(C)(C)C)no1", "heat_of_reaction_kj_per_mol": 26, "gibbs_energy_of_reaction_kj_per_mol": 21}
{"reaction": "C=Cc1cc(C(C)(C)C)no1 + chlorine (ClCl) = C=Cc1cc(C(C)(C)CCl)no1 + hydrogen chloride (Cl)", "heat_of_reaction_kj_per_mol": -121, "gibbs_energy_of_reaction_kj_per_mol": -119}
{"reaction": "C=Cc1cc(C(C)(C)C)no1 + 1,3-butadiene (C=CC=C) = CC(C)(C)c1cc(C2CC=CCC2)on1", "heat_of_reaction_kj_per_mol": -162, "gibbs_energy_of_reaction_kj_per_mol": -101}
{"reaction": "C=Cc1cc(C(C)(C)C)no1 + hydrogen bromide (Br) = CC(C)(C)c1cc(CCBr)on1", "heat_of_reaction_kj_per_mol": -63, "gibbs_energy_of_reaction_kj_per_mol": -20}
{"reaction": "C=Cc1cc(C(C)(C)C)no1 + hydrogen chloride (Cl) = CC(C)(C)c1cc(CCCl)on1", "heat_of_reaction_kj_per_mol": -55, "gibbs_energy_of_reaction_kj_per_mol": -10}
{"reaction": "C=Cc1cc(C(C)(C)C)no1 + nitric acid (O[N+](=O)[O-]) = C=Cc1onc(C(C)(C)C)c1[N+](=O)[O-] + water (O)", "heat_of_reaction_kj_per_mol": -100, "gibbs_energy_of_reaction_kj_per_mol": -92}
{"reaction": "C=Cc1cc(C(C)(C)C)no1 + water (O) = CC(O)c1cc(C(C)(C)C)no1", "heat_of_reaction_kj_per_mol": -38, "gibbs_energy_of_reaction_kj_per_mol": 8}
{"reaction": "BrC1CCC(c2ccccc2)CC1 + chlorine (ClCl) = Clc1cccc(C2CCC(Br)CC2)c1 + hydrogen chloride (Cl)", "heat_of_reaction_kj_per_mol": -124, "gibbs_energy_of_reaction_kj_per_mol": -121}
{"reaction": "BrC1CCC(c2ccccc2)CC1 + ammonia (N) = NC1CCC(c2ccccc2)CC1 + hydrogen bromide (Br)", "heat_of_reaction_kj_per_mol": 23, "gibbs_energy_of_reaction_kj_per_mol": 24}
{"reaction": "BrC1CCC(c2ccccc2)CC1 + nitric acid (O[N+](=O)[O-]) = O=[N+]([O-])c1ccccc1C1CCC(Br)CC1 + water (O)", "heat_of_reaction_kj_per_mol": -117, "gibbs_energy_of_reaction_kj_per_mol": -110}
{"reaction": "BrC1CCC(c2ccccc2)CC1 + nitric acid (O[N+](=O)[O-]) = O=[N+]([O-])c1cccc(C2CCC(Br)CC2)c1 + water (O)", "heat_of_reaction_kj_per_mol": -129, "gibbs_energy_of_reaction_kj_per_mol": -123}
{"reaction": "BrC1CCC(c2ccccc2)CC1 + chlorine (ClCl) = Clc1ccccc1C1CCC(Br)CC1 + hydrogen chloride (Cl)", "heat_of_reaction_kj_per_mol": -122, "gibbs_energy_of_reaction_kj_per_mol": -119}
{"reaction": "BrC1CCC(c2ccccc2)CC1 + chlorine (ClCl) = ClC1(c2ccccc2)CCC(Br)CC1 + hydrogen chloride (Cl)", "heat_of_reaction_kj_per_mol": -130, "gibbs_energy_of_reaction_kj_per_mol": -125}
{"reaction": "BrC1CCC(c2ccccc2)CC1 + chlorine (ClCl) = ClC1(Br)CCC(c2ccccc2)CC1 + hydrogen chloride (Cl)", "heat_of_reaction_kj_per_mol": -120, "gibbs_energy_of_reaction_kj_per_mol": -117}
{"reaction": "BrC1CCC(c2ccccc2)CC1 + hydrogen chloride (Cl) = ClC1CCC(c2ccccc2)CC1 + hydrogen bromide (Br)", "heat_of_reaction_kj_per_mol": 8, "gibbs_energy_of_reaction_kj_per_mol": 6}
{"reaction": "O=C(Cc1ccc(Cl)cc1)C(=O)C[N+](=O)[O-] + hydroxylamine (NO) = O=C(C[N+](=O)[O-])C(Cc1ccc(Cl)cc1)=NO + water (O)", "heat_of_reaction_kj_per_mol": -66, "gibbs_energy_of_reaction_kj_per_mol": -59}
{"reaction": "O=C(Cc1ccc(Cl)cc1)C(=O)C[N+](=O)[O-] + 3 hydrogen ([H][H]) = NCC(=O)C(=O)Cc1ccc(Cl)cc1 + 2 water (O)", "heat_of_reaction_kj_per_mol": -454, "gibbs_energy_of_reaction_kj_per_mol": -444}
{"reaction": "O=C(Cc1ccc(Cl)cc1)C(=O)C[N+](=O)[O-] + hydrogen cyanide (C#N) = N#CC(O)(Cc1ccc(Cl)cc1)C(=O)C[N+](=O)[O-]", "heat_of_reaction_kj_per_mol": -50, "gibbs_energy_of_reaction_kj_per_mol": 0}
{"reaction": "O=C(Cc1ccc(Cl)cc1)C(=O)C[N+](=O)[O-] + methane (C) = CC(=O)C(=O)C[N+](=O)[O-] + Cc1ccc(Cl)cc1", "heat_of_reaction_kj_per_mol": 7, "gibbs_energy_of_reaction_kj_per_mol": -10}
{"reaction": "O=C(Cc1ccc(Cl)cc1)C(=O)C[N+](=O)[O-] + hydroxylamine (NO) = O=C(Cc1ccc(Cl)cc1)C(C[N+](=O)[O-])=NO + water (O)", "heat_of_reaction_kj_per_mol": -68, "gibbs_energy_of_reaction_kj_per_mol": -60}
{"reaction": "O=C(Cc1ccc(Cl)cc1)C(=O)C[N+](=O)[O-] + hydrogen ([H][H]) = O=C(Cc1ccc(Cl)cc1)C(O)C[N+](=O)[O-]", "heat_of_reaction_kj_per_mol": -97, "gibbs_energy_of_reaction_kj_per_mol": -57}
{"reaction": "O=C(Cc1ccc(Cl)cc1)C(=O)C[N+](=O)[O-] + nitric acid (O[N+](=O)[O-]) = O=C(Cc1ccc(Cl)cc1[N+](=O)[O-])C(=O)C[N+](=O)[O-] + water (O)", "heat_of_reaction_kj_per_mol": -115, "gibbs_energy_of_reaction_kj_per_mol": -106}
{"reaction": "O=C(Cc1ccc(Cl)cc1)C(=O)C[N+](=O)[O-] + hydrogen ([H][H]) = O=C(C[N+](=O)[O-])C(O)Cc1ccc(Cl)cc1", "heat_of_reaction_kj_per_mol": -85, "gibbs_energy_of_reaction_kj_per_mol": -45}
{"reaction": "CCCC(O)CCO = CCCC(=O)CCO + hydrogen ([H][H])", "heat_of_reaction_kj_per_mol": 51, "gibbs_energy_of_reaction_kj_per_mol": 14}
{"reaction": "CCCC(O)CCO + methane (C) = CCCC(O)CC + methanol (CO)", "heat_of_reaction_kj_per_mol": 29, "gibbs_energy_of_reaction_kj_per_mol": 19}
{"reaction": "CCCC(O)CCO = CCCC(O)CC=O + hydrogen ([H][H])", "heat_of_reaction_kj_per_mol": 68, "gibbs_energy_of_reaction_kj_per_mol": 32}
{"reaction": "CCCC(O)CCO + methane (C) = ethane (CC) + CCC(O)CCO", "heat_of_reaction_kj_per_mol": 11, "gibbs_energy_of_reaction_kj_per_mol": 8}
{"reaction": "CCCC(O)CCO + chlorine (ClCl) = CCC(Cl)C(O)CCO + hydrogen chloride (Cl)", "heat_of_reaction_kj_per_mol": -136, "gibbs_energy_of_reaction_kj_per_mol": -132}
{"reaction": "CCCC(O)CCO + chlorine (ClCl) = CC(Cl)CC(O)CCO + hydrogen chloride (Cl)", "heat_of_reaction_kj_per_mol": -134, "gibbs_energy_of_reaction_kj_per_mol": -129}
{"reaction": "CCCC(O)CCO = CCCC=CCO + water (O)", "heat_of_reaction_kj_per_mol": 49, "gibbs_energy_of_reaction_kj_per_mol": -1}
{"reaction": "CCCC(O)CCO = C=CC(O)CCC + water (O)", "heat_of_reaction_kj_per_mol": 42, "gibbs_energy_of_reaction_kj_per_mol": -7}
{"reaction": "Fc1ccc(C2CCO2)cc1 + chlorine (ClCl) = Fc1ccc(C2CCO2)cc1Cl + hydrogen chloride (Cl)", "heat_of_reaction_kj_per_mol": -112, "gibbs_energy_of_reaction_kj_per_mol": -110}
{"reaction": "Fc1ccc(C2CCO2)cc1 + nitric acid (O[N+](=O)[O-]) = O=[N+]([O-])c1cc(F)ccc1C1CCO1 + water (O)", "heat_of_reaction_kj_per_mol": -119, "gibbs_energy_of_reaction_kj_per_mol": -111}
{"reaction": "Fc1ccc(C2CCO2)cc1 + chlorine (ClCl) = Fc1ccc(C2CCO2)c(Cl)c1 + hydrogen chloride (Cl)", "heat_of_reaction_kj_per_mol": -124, "gibbs_energy_of_reaction_kj_per_mol": -121}
{"reaction": "Fc1ccc(C2CCO2)cc1 + chlorine (ClCl) = Fc1ccc(C2CC(Cl)O2)cc1 + hydrogen chloride (Cl)", "heat_of_reaction_kj_per_mol": -144, "gibbs_energy_of_reaction_kj_per_mol": -140}
{"reaction": "Fc1ccc(C2CCO2)cc1 + nitric acid (O[N+](=O)[O-]) = O=[N+]([O-])c1cc(C2CCO2)ccc1F + water (O)", "heat_of_reaction_kj_per_mol": -98, "gibbs_energy_of_reaction_kj_per_mol": -92}
{"reaction": "Fc1ccc(C2CCO2)cc1 + chlorine (ClCl) = Fc1ccc(C2(Cl)CCO2)cc1 + hydrogen chloride (Cl)", "heat_of_reaction_kj_per_mol": -142, "gibbs_energy_of_reaction_kj_per_mol": -138}
{"reaction": "O=CC(O)C(=O)CO + methane (C) = ethanol (CCO) + O=CC(O)C=O", "heat_of_reaction_kj_per_mol": 47, "gibbs_energy_of_reaction_kj_per_mol": 37}
{"reaction": "O=CC(O)C(=O)CO = O=CC(=O)C(O)C=O + hydrogen ([H][H])", "heat_of_reaction_kj_per_mol": 113, "gibbs_energy_of_reaction_kj_per_mol": 73}
{"reaction": "O=CC(O)C(=O)CO + hydrogen peroxide (OO) = O=C(O)C(O)C(=O)CO + water (O)", "heat_of_reaction_kj_per_mol": -373, "gibbs_energy_of_reaction_kj_per_mol": -363}
{"reaction": "O=CC(O)C(=O)CO + methanol (CO) = COC(O)(CO)C(O)C=O", "heat_of_reaction_kj_per_mol": -44, "gibbs_energy_of_reaction_kj_per_mol": 13}
{"reaction": "O=CC(O)C(=O)CO + hydrogen cyanide (C#N) = N#CC(O)(CO)C(O)C=O", "heat_of_reaction_kj_per_mol": -42, "gibbs_energy_of_reaction_kj_per_mol": 3}
{"reaction": "O=CC(O)C(=O)CO + hydroxylamine (NO) = O=CC(O)C(CO)=NO + water (O)", "heat_of_reaction_kj_per_mol": -42, "gibbs_energy_of_reaction_kj_per_mol": -33}
{"reaction": "O=CC(O)C(=O)CO + water (O) = O=C(CO)C(O)C(O)O", "heat_of_reaction_kj_per_mol": -38, "gibbs_energy_of_reaction_kj_per_mol": 10}
{"reaction": "O=CC(O)C(=O)CO + hydrogen ([H][H]) = O=C(CO)C(O)CO", "heat_of_reaction_kj_per_mol": -84, "gibbs_energy_of_reaction_kj_per_mol": -48}
{"reaction": "C=CC1=CC(C(=C)C)C1 + water (O) = C=C(C)C1C=C(C(C)O)C1", "heat_of_reaction_kj_per_mol": -30, "gibbs_energy_of_reaction_kj_per_mol": 16}
{"reaction": "C=CC1=CC(C(=C)C)C1 + methane (C) = propene (C=CC) + C=CC1=CC(C)C1", "heat_of_reaction_kj_per_mol": 26, "gibbs_energy_of_reaction_kj_per_mol": 18}
{"reaction": "C=CC1=CC(C(=C)C)C1 + 1,3-butadiene (C=CC=C) = C=CC1=CC(C2(C)CC=CCC2)C1", "heat_of_reaction_kj_per_mol": -160, "gibbs_energy_of_reaction_kj_per_mol": -94}
{"reaction": "C=CC1=CC(C(=C)C)C1 + chlorine (ClCl) = C=CC1=CC(C(=C)C)C1Cl + hydrogen chloride (Cl)", "heat_of_reaction_kj_per_mol": -131, "gibbs_energy_of_reaction_kj_per_mol": -129}
{"reaction": "C=CC1=CC(C(=C)C)C1 + chlorine (ClCl) = C=CC1=CC(C(=C)CCl)C1 + hydrogen chloride (Cl)", "heat_of_reaction_kj_per_mol": -115, "gibbs_energy_of_reaction_kj_per_mol": -112}
{"reaction": "C=CC1=CC(C(=C)C)C1 + hydrogen chloride (Cl) = C=CC1(Cl)CC(C(=C)C)C1", "heat_of_reaction_kj_per_mol": -59, "gibbs_energy_of_reaction_kj_per_mol": -12}
{"reaction": "C=CC1=CC(C(=C)C)C1 + hydrogen bromide (Br) = C=CC1=CC(C(C)(C)Br)C1", "heat_of_reaction_kj_per_mol": -82, "gibbs_energy_of_reaction_kj_per_mol": -35}
{"reaction": "C=CC1=CC(C(=C)C)C1 + methane (C) = C=CC1=CC(C=C)C1 + ethane (CC)", "heat_of_reaction_kj_per_mol": 26, "gibbs_energy_of_reaction_kj_per_mol": 22}
{"reaction": "COC(CP(C)C)(OC)C(F)F + methane (C) = CC(F)F + COC(CP(C)C)OC", "heat_of_reaction_kj_per_mol": -1, "gibbs_energy_of_reaction_kj_per_mol": -14}
{"reaction": "COC(CP(C)C)(OC)C(F)F + chlorine (ClCl) = COC(CP(C)CCl)(OC)C(F)F + hydrogen chloride (Cl)", "heat_of_reaction_kj_per_mol": -103, "gibbs_energy_of_reaction_kj_per_mol": -100}
{"reaction": "COC(CP(C)C)(OC)C(F)F + methane (C) = CCP(C)C + COC(OC)C(F)F", "heat_of_reaction_kj_per_mol": 27, "gibbs_energy_of_reaction_kj_per_mol": 12}
{"reaction": "COC(CP(C)C)(OC)C(F)F + chlorine (ClCl) = COC(CP(C)C)(OC)C(F)(F)Cl + hydrogen chloride (Cl)", "heat_of_reaction_kj_per_mol": -117, "gibbs_energy_of_reaction_kj_per_mol": -113}
{"reaction": "Nc1cc(S)[nH]n1 + nitric acid (O[N+](=O)[O-]) = Nc1n[nH]c(S)c1[N+](=O)[O-] + water (O)", "heat_of_reaction_kj_per_mol": -135, "gibbs_energy_of_reaction_kj_per_mol": -126}
{"reaction": "Nc1cc(S)[nH]n1 + chlorine (ClCl) = Nc1n[nH]c(S)c1Cl + hydrogen chloride (Cl)", "heat_of_reaction_kj_per_mol": -112, "gibbs_energy_of_reaction_kj_per_mol": -111}
{"reaction": "O=Cc1cc(Cl)[nH]n1 + hydrogen peroxide (OO) = O=C(O)c1cc(Cl)[nH]n1 + water (O)", "heat_of_reaction_kj_per_mol": -358, "gibbs_energy_of_reaction_kj_per_mol": -352}
{"reaction": "O=Cc1cc(Cl)[nH]n1 + methylamine (CN) = CN=Cc1cc(Cl)[nH]n1 + water (O)", "heat_of_reaction_kj_per_mol": -26, "gibbs_energy_of_reaction_kj_per_mol": -21}
{"reaction": "O=Cc1cc(Cl)[nH]n1 + hydrogen ([H][H]) = OCc1cc(Cl)[nH]n1", "heat_of_reaction_kj_per_mol": -65, "gibbs_energy_of_reaction_kj_per_mol": -31}
{"reaction": "O=Cc1cc(Cl)[nH]n1 + methanol (CO) = COC(O)c1cc(Cl)[nH]n1", "heat_of_reaction_kj_per_mol": -38, "gibbs_energy_of_reaction_kj_per_mol": 14}
{"reaction": "O=Cc1cc(Cl)[nH]n1 + hydrogen cyanide (C#N) = N#CC(O)c1cc(Cl)[nH]n1", "heat_of_reaction_kj_per_mol": -40, "gibbs_energy_of_reaction_kj_per_mol": 5}
{"reaction": "O=Cc1cc(Cl)[nH]n1 + chlorine (ClCl) = O=Cc1n[nH]c(Cl)c1Cl + hydrogen chloride (Cl)", "heat_of_reaction_kj_per_mol": -96, "gibbs_energy_of_reaction_kj_per_mol": -95}
{"reaction": "O=Cc1cc(Cl)[nH]n1 + hydroxylamine (NO) = ON=Cc1cc(Cl)[nH]n1 + water (O)", "heat_of_reaction_kj_per_mol": -56, "gibbs_energy_of_reaction_kj_per_mol": -51}